# Bond lengths and angles, calculated (isolated molecules, atoms numbered as in the SMILES, hydrogens last)

## CS[C@H]1C[C@H]2OCC[C@H](/C=N\O)C[C@]2(O)CN1

{"bond": "C1-S2", "length_angstrom": 1.803}
{"bond": "S2-C3", "length_angstrom": 1.805}
{"bond": "C3-C4", "length_angstrom": 1.524}
{"bond": "C4-C5", "length_angstrom": 1.520}
{"bond": "C5-O6", "length_angstrom": 1.410}
{"bond": "O6-C7", "length_angstrom": 1.418}
{"bond": "C7-C8", "length_angstrom": 1.525}
{"bond": "C8-C9", "length_angstrom": 1.537}
{"bond": "C9-C10", "length_angstrom": 1.500}
{"bond": "C10=N11", "length_angstrom": 1.276}
{"bond": "N11-O12", "length_angstrom": 1.406}
{"bond": "C9-C13", "length_angstrom": 1.533}
{"bond": "C13-C14", "length_angstrom": 1.524}
{"bond": "C14-O15", "length_angstrom": 1.418}
{"bond": "C14-C16", "length_angstrom": 1.529}
{"bond": "C16-N17", "length_angstrom": 1.462}
{"bond": "N17-C3", "length_angstrom": 1.460}
{"bond": "C14-C5", "length_angstrom": 1.538}
{"bond": "C1-H18", "length_angstrom": 1.086}
{"bond": "C1-H19", "length_angstrom": 1.087}
{"bond": "C1-H20", "length_angstrom": 1.087}
{"bond": "C3-H21", "length_angstrom": 1.100}
{"bond": "C4-H22", "length_angstrom": 1.090}
{"bond": "C4-H23", "length_angstrom": 1.089}
{"bond": "C5-H24", "length_angstrom": 1.101}
{"bond": "C7-H25", "length_angstrom": 1.090}
{"bond": "C7-H26", "length_angstrom": 1.095}
{"bond": "C8-H27", "length_angstrom": 1.089}
{"bond": "C8-H28", "length_angstrom": 1.094}
{"bond": "C9-H29", "length_angstrom": 1.088}
{"bond": "C10-H30", "length_angstrom": 1.085}
{"bond": "O12-H31", "length_angstrom": 0.959}
{"bond": "C13-H32", "length_angstrom": 1.095}
{"bond": "C13-H33", "length_angstrom": 1.093}
{"bond": "O15-H34", "length_angstrom": 0.966}
{"bond": "C16-H35", "length_angstrom": 1.099}
{"bond": "C16-H36", "length_angstrom": 1.090}
{"bond": "N17-H37", "length_angstrom": 1.011}

{"angle": "C1-S2-C3", "value_degrees": 101.2}
{"angle": "S2-C3-C4", "value_degrees": 114.1}
{"angle": "S2-C3-N17", "value_degrees": 110.6}
{"angle": "C4-C3-N17", "value_degrees": 109.3}
{"angle": "C3-C4-C5", "value_degrees": 110.4}
{"angle": "C4-C5-O6", "value_degrees": 108.1}
{"angle": "C4-C5-C14", "value_degrees": 110.5}
{"angle": "O6-C5-C14", "value_degrees": 114.1}
{"angle": "C5-O6-C7", "value_degrees": 113.5}
{"angle": "O6-C7-C8", "value_degrees": 114.1}
{"angle": "C7-C8-C9", "value_degrees": 114.7}
{"angle": "C8-C9-C10", "value_degrees": 108.7}
{"angle": "C8-C9-C13", "value_degrees": 114.6}
{"angle": "C10-C9-C13", "value_degrees": 110.0}

## CS[C@H]1C[C@H]2OCC[C@@H](/C=N/O)C[C@@]2(O)CN1

{"bond": "C1-S2", "length_angstrom": 1.801}
{"bond": "S2-C3", "length_angstrom": 1.803}
{"bond": "C3-C4", "length_angstrom": 1.521}
{"bond": "C4-C5", "length_angstrom": 1.527}
{"bond": "C5-O6", "length_angstrom": 1.412}
{"bond": "O6-C7", "length_angstrom": 1.422}
{"bond": "C7-C8", "length_angstrom": 1.518}
{"bond": "C8-C9", "length_angstrom": 1.531}
{"bond": "C9-C10", "length_angstrom": 1.495}
{"bond": "C10=N11", "length_angstrom": 1.272}
{"bond": "N11-O12", "length_angstrom": 1.406}
{"bond": "C9-C13", "length_angstrom": 1.537}
{"bond": "C13-C14", "length_angstrom": 1.529}
{"bond": "C14-O15", "length_angstrom": 1.432}
{"bond": "C14-C16", "length_angstrom": 1.539}
{"bond": "C16-N17", "length_angstrom": 1.450}
{"bond": "N17-C3", "length_angstrom": 1.456}
{"bond": "C14-C5", "length_angstrom": 1.538}
{"bond": "C1-H18", "length_angstrom": 1.086}
{"bond": "C1-H19", "length_angstrom": 1.088}
{"bond": "C1-H20", "length_angstrom": 1.087}
{"bond": "C3-H21", "length_angstrom": 1.095}
{"bond": "C4-H22", "length_angstrom": 1.093}
{"bond": "C4-H23", "length_angstrom": 1.090}
{"bond": "C5-H24", "length_angstrom": 1.102}
{"bond": "C7-H25", "length_angstrom": 1.090}
{"bond": "C7-H26", "length_angstrom": 1.090}
{"bond": "C8-H27", "length_angstrom": 1.093}
{"bond": "C8-H28", "length_angstrom": 1.094}
{"bond": "C9-H29", "length_angstrom": 1.088}
{"bond": "C10-H30", "length_angstrom": 1.090}
{"bond": "O12-H31", "length_angstrom": 0.959}
{"bond": "C13-H32", "length_angstrom": 1.093}
{"bond": "C13-H33", "length_angstrom": 1.093}
{"bond": "O15-H34", "length_angstrom": 0.961}
{"bond": "C16-H35", "length_angstrom": 1.097}
{"bond": "C16-H36", "length_angstrom": 1.090}
{"bond": "N17-H37", "length_angstrom": 1.015}

{"angle": "C1-S2-C3", "value_degrees": 99.3}
{"angle": "S2-C3-C4", "value_degrees": 108.2}
{"angle": "S2-C3-N17", "value_degrees": 110.8}
{"angle": "C4-C3-N17", "value_degrees": 112.4}
{"angle": "C3-C4-C5", "value_degrees": 113.2}
{"angle": "C4-C5-O6", "value_degrees": 103.4}
{"angle": "C4-C5-C14", "value_degrees": 112.7}
{"angle": "O6-C5-C14", "value_degrees": 115.7}
{"angle": "C5-O6-C7", "value_degrees": 118.6}
{"angle": "O6-C7-C8", "value_degrees": 110.5}
{"angle": "C7-C8-C9", "value_degrees": 115.4}
{"angle": "C8-C9-C10", "value_degrees": 108.7}
{"angle": "C8-C9-C13", "value_degrees": 114.6}
{"angle": "C10-C9-C13", "value_degrees": 108.5}

## CS[C@H]1C[C@@H]2OCC[C@H](/C=N\O)C[C@]2(O)CN1

{"bond": "C1-S2", "length_angstrom": 1.798}
{"bond": "S2-C3", "length_angstrom": 1.816}
{"bond": "C3-C4", "length_angstrom": 1.535}
{"bond": "C4-C5", "length_angstrom": 1.516}
{"bond": "C5-O6", "length_angstrom": 1.427}
{"bond": "O6-C7", "length_angstrom": 1.417}
{"bond": "C7-C8", "length_angstrom": 1.520}
{"bond": "C8-C9", "length_angstrom": 1.526}
{"bond": "C9-C10", "length_angstrom": 1.496}
{"bond": "C10=N11", "length_angstrom": 1.277}
{"bond": "N11-O12", "length_angstrom": 1.413}
{"bond": "C9-C13", "length_angstrom": 1.544}
{"bond": "C13-C14", "length_angstrom": 1.521}
{"bond": "C14-O15", "length_angstrom": 1.427}
{"bond": "C14-C16", "length_angstrom": 1.536}
{"bond": "C16-N17", "length_angstrom": 1.455}
{"bond": "N17-C3", "length_angstrom": 1.458}
{"bond": "C14-C5", "length_angstrom": 1.550}
{"bond": "C1-H18", "length_angstrom": 1.088}
{"bond": "C1-H19", "length_angstrom": 1.087}
{"bond": "C1-H20", "length_angstrom": 1.087}
{"bond": "C3-H21", "length_angstrom": 1.089}
{"bond": "C4-H22", "length_angstrom": 1.093}
{"bond": "C4-H23", "length_angstrom": 1.089}
{"bond": "C5-H24", "length_angstrom": 1.094}
{"bond": "C7-H25", "length_angstrom": 1.089}
{"bond": "C7-H26", "length_angstrom": 1.096}
{"bond": "C8-H27", "length_angstrom": 1.093}
{"bond": "C8-H28", "length_angstrom": 1.094}
{"bond": "C9-H29", "length_angstrom": 1.095}
{"bond": "C10-H30", "length_angstrom": 1.084}
{"bond": "O12-H31", "length_angstrom": 0.960}
{"bond": "C13-H32", "length_angstrom": 1.092}
{"bond": "C13-H33", "length_angstrom": 1.091}
{"bond": "O15-H34", "length_angstrom": 0.963}
{"bond": "C16-H35", "length_angstrom": 1.091}
{"bond": "C16-H36", "length_angstrom": 1.090}
{"bond": "N17-H37", "length_angstrom": 1.012}

{"angle": "C1-S2-C3", "value_degrees": 98.8}
{"angle": "S2-C3-C4", "value_degrees": 107.0}
{"angle": "S2-C3-N17", "value_degrees": 111.5}
{"angle": "C4-C3-N17", "value_degrees": 113.2}
{"angle": "C3-C4-C5", "value_degrees": 109.9}
{"angle": "C4-C5-O6", "value_degrees": 107.6}
{"angle": "C4-C5-C14", "value_degrees": 110.1}
{"angle": "O6-C5-C14", "value_degrees": 113.0}
{"angle": "C5-O6-C7", "value_degrees": 114.5}
{"angle": "O6-C7-C8", "value_degrees": 113.8}
{"angle": "C7-C8-C9", "value_degrees": 112.6}
{"angle": "C8-C9-C10", "value_degrees": 111.4}
{"angle": "C8-C9-C13", "value_degrees": 111.5}
{"angle": "C10-C9-C13", "value_degrees": 109.8}

## CS[C@H]1C[C@@H]2OCC[C@H](/C=N\O)C[C@@]2(O)CN1

{"bond": "C1-S2", "length_angstrom": 1.799}
{"bond": "S2-C3", "length_angstrom": 1.843}
{"bond": "C3-C4", "length_angstrom": 1.527}
{"bond": "C4-C5", "length_angstrom": 1.520}
{"bond": "C5-O6", "length_angstrom": 1.413}
{"bond": "O6-C7", "length_angstrom": 1.415}
{"bond": "C7-C8", "length_angstrom": 1.519}
{"bond": "C8-C9", "length_angstrom": 1.532}
{"bond": "C9-C10", "length_angstrom": 1.500}
{"bond": "C10=N11", "length_angstrom": 1.276}
{"bond": "N11-O12", "length_angstrom": 1.409}
{"bond": "C9-C13", "length_angstrom": 1.539}
{"bond": "C13-C14", "length_angstrom": 1.528}
{"bond": "C14-O15", "length_angstrom": 1.420}
{"bond": "C14-C16", "length_angstrom": 1.529}
{"bond": "C16-N17", "length_angstrom": 1.462}
{"bond": "N17-C3", "length_angstrom": 1.447}
{"bond": "C14-C5", "length_angstrom": 1.535}
{"bond": "C1-H18", "length_angstrom": 1.089}
{"bond": "C1-H19", "length_angstrom": 1.089}
{"bond": "C1-H20", "length_angstrom": 1.087}
{"bond": "C3-H21", "length_angstrom": 1.090}
{"bond": "C4-H22", "length_angstrom": 1.090}
{"bond": "C4-H23", "length_angstrom": 1.089}
{"bond": "C5-H24", "length_angstrom": 1.096}
{"bond": "C7-H25", "length_angstrom": 1.089}
{"bond": "C7-H26", "length_angstrom": 1.097}
{"bond": "C8-H27", "length_angstrom": 1.094}
{"bond": "C8-H28", "length_angstrom": 1.093}
{"bond": "C9-H29", "length_angstrom": 1.093}
{"bond": "C10-H30", "length_angstrom": 1.084}
{"bond": "O12-H31", "length_angstrom": 0.959}
{"bond": "C13-H32", "length_angstrom": 1.091}
{"bond": "C13-H33", "length_angstrom": 1.091}
{"bond": "O15-H34", "length_angstrom": 0.965}
{"bond": "C16-H35", "length_angstrom": 1.089}
{"bond": "C16-H36", "length_angstrom": 1.096}
{"bond": "N17-H37", "length_angstrom": 1.009}

{"angle": "C1-S2-C3", "value_degrees": 98.8}
{"angle": "S2-C3-C4", "value_degrees": 107.7}
{"angle": "S2-C3-N17", "value_degrees": 115.6}
{"angle": "C4-C3-N17", "value_degrees": 109.5}
{"angle": "C3-C4-C5", "value_degrees": 110.9}
{"angle": "C4-C5-O6", "value_degrees": 109.0}
{"angle": "C4-C5-C14", "value_degrees": 110.4}
{"angle": "O6-C5-C14", "value_degrees": 112.9}
{"angle": "C5-O6-C7", "value_degrees": 112.7}
{"angle": "O6-C7-C8", "value_degrees": 114.2}
{"angle": "C7-C8-C9", "value_degrees": 115.3}
{"angle": "C8-C9-C10", "value_degrees": 109.0}
{"angle": "C8-C9-C13", "value_degrees": 112.0}
{"angle": "C10-C9-C13", "value_degrees": 108.7}

## C/C(=C\c1cccs1)[Si](C)(C)C

{"bond": "C1-C2", "length_angstrom": 1.509}
{"bond": "C2=C3", "length_angstrom": 1.350}
{"bond": "C3-C4", "length_angstrom": 1.458}
{"bond": "C4:C5", "length_angstrom": 1.377}
{"bond": "C5:C6", "length_angstrom": 1.418}
{"bond": "C6:C7", "length_angstrom": 1.367}
{"bond": "C7:S8", "length_angstrom": 1.707}
{"bond": "C2-Si9", "length_angstrom": 1.870}
{"bond": "Si9-C10", "length_angstrom": 1.870}
{"bond": "Si9-C11", "length_angstrom": 1.867}
{"bond": "Si9-C12", "length_angstrom": 1.871}
{"bond": "S8:C4", "length_angstrom": 1.729}
{"bond": "C1-H13", "length_angstrom": 1.093}
{"bond": "C1-H14", "length_angstrom": 1.091}
{"bond": "C1-H15", "length_angstrom": 1.090}
{"bond": "C3-H16", "length_angstrom": 1.086}
{"bond": "C5-H17", "length_angstrom": 1.077}
{"bond": "C6-H18", "length_angstrom": 1.079}
{"bond": "C7-H19", "length_angstrom": 1.077}
{"bond": "C10-H20", "length_angstrom": 1.091}
{"bond": "C10-H21", "length_angstrom": 1.091}
{"bond": "C10-H22", "length_angstrom": 1.091}
{"bond": "C11-H23", "length_angstrom": 1.091}
{"bond": "C11-H24", "length_angstrom": 1.091}
{"bond": "C11-H25", "length_angstrom": 1.091}
{"bond": "C12-H26", "length_angstrom": 1.091}
{"bond": "C12-H27", "length_angstrom": 1.091}
{"bond": "C12-H28", "length_angstrom": 1.091}

{"angle": "C1-C2-C3", "value_degrees": 122.7}
{"angle": "C1-C2-Si9", "value_degrees": 117.4}
{"angle": "C3-C2-Si9", "value_degrees": 119.9}
{"angle": "C2-C3-C4", "value_degrees": 128.1}
{"angle": "C3-C4-C5", "value_degrees": 131.9}
{"angle": "C3-C4-S8", "value_degrees": 118.1}
{"angle": "C5-C4-S8", "value_degrees": 110.0}
{"angle": "C4-C5-C6", "value_degrees": 113.2}
{"angle": "C5-C6-C7", "value_degrees": 112.7}
{"angle": "C6-C7-S8", "value_degrees": 111.4}
{"angle": "C7-S8-C4", "value_degrees": 92.8}
{"angle": "C2-Si9-C10", "value_degrees": 108.4}
{"angle": "C2-Si9-C11", "value_degrees": 110.7}
{"angle": "C2-Si9-C12", "value_degrees": 109.1}

## COC(=O)c1cc(C=O)cc(C(N)=O)c1

{"bond": "C1-O2", "length_angstrom": 1.433}
{"bond": "O2-C3", "length_angstrom": 1.336}
{"bond": "C3=O4", "length_angstrom": 1.207}
{"bond": "C3-C5", "length_angstrom": 1.489}
{"bond": "C5:C6", "length_angstrom": 1.387}
{"bond": "C6:C7", "length_angstrom": 1.396}
{"bond": "C7-C8", "length_angstrom": 1.481}
{"bond": "C8=O9", "length_angstrom": 1.209}
{"bond": "C7:C10", "length_angstrom": 1.388}
{"bond": "C10:C11", "length_angstrom": 1.395}
{"bond": "C11-C12", "length_angstrom": 1.499}
{"bond": "C12-N13", "length_angstrom": 1.359}
{"bond": "C12=O14", "length_angstrom": 1.216}
{"bond": "C11:C15", "length_angstrom": 1.388}
{"bond": "C15:C5", "length_angstrom": 1.397}
{"bond": "C1-H16", "length_angstrom": 1.083}
{"bond": "C1-H17", "length_angstrom": 1.086}
{"bond": "C1-H18", "length_angstrom": 1.086}
{"bond": "C6-H19", "length_angstrom": 1.080}
{"bond": "C8-H20", "length_angstrom": 1.103}
{"bond": "C10-H21", "length_angstrom": 1.082}
{"bond": "N13-H22", "length_angstrom": 1.004}
{"bond": "N13-H23", "length_angstrom": 1.001}
{"bond": "C15-H24", "length_angstrom": 1.081}

{"angle": "C1-O2-C3", "value_degrees": 114.4}
{"angle": "O2-C3-O4", "value_degrees": 123.8}
{"angle": "O2-C3-C5", "value_degrees": 112.5}
{"angle": "O4-C3-C5", "value_degrees": 123.7}
{"angle": "C3-C5-C6", "value_degrees": 122.5}
{"angle": "C3-C5-C15", "value_degrees": 117.3}
{"angle": "C6-C5-C15", "value_degrees": 120.2}
{"angle": "C5-C6-C7", "value_degrees": 119.3}
{"angle": "C6-C7-C8", "value_degrees": 120.2}
{"angle": "C6-C7-C10", "value_degrees": 120.4}
{"angle": "C8-C7-C10", "value_degrees": 119.4}
{"angle": "C7-C8-O9", "value_degrees": 123.9}
{"angle": "C7-C10-C11", "value_degrees": 120.4}
{"angle": "C10-C11-C12", "value_degrees": 117.3}